Bonds broken and formed, computed (gas phase, 298.15 K, bond dissociation enthalpies in kcal/mol, from a machine-learned potential, ±0.5 kcal/mol)

OCC1CCCCC1S + chlorine, ClCl -> OCC1CCC(Cl)CC1S + hydrogen chloride, Cl
Broken: C-H in OCC1CCCCC1S 99.1, Cl-Cl in chlorine, ClCl 57.8
Formed: C-Cl in OCC1CCC(Cl)CC1S 85.8, H-Cl in hydrogen chloride, Cl 103.0
ΔH = 156.9 - 188.8 = -31.9 kcal/mol